# Conformers, computed (isolated molecules, atoms numbered as in the SMILES, hydrogens last, from a machine-learned potential, ±0.1 kcal/mol)

## C#COC(=O)c1nc(NCBr)nnc1C(=O)Nc1cnno1

{"conformer": "1", "shape": "C2-O3-C4-O5 5°; O3-C4-C6-N7 -97°; N7-C8-N9-C10 14°; C8-N9-C10-Br11 78°; N13-C14-C15-O16 -179°", "delta_e_kcal_per_mol": 0.00}
{"conformer": "2", "shape": "C2-O3-C4-O5 4°; O3-C4-C6-N7 -96°; N7-C8-N9-C10 168°; C8-N9-C10-Br11 -78°; N13-C14-C15-O16 -179°", "delta_e_kcal_per_mol": 0.31}
{"conformer": "3", "shape": "C2-O3-C4-O5 -4°; O3-C4-C6-N7 96°; N7-C8-N9-C10 167°; C8-N9-C10-Br11 -78°; N13-C14-C15-O16 180°", "delta_e_kcal_per_mol": 0.36}
{"conformer": "4", "shape": "C2-O3-C4-O5 -177°; O3-C4-C6-N7 93°; N7-C8-N9-C10 -16°; C8-N9-C10-Br11 -76°; N13-C14-C15-O16 -177°", "delta_e_kcal_per_mol": 1.10}

## CC(C)[C@@H]1C[C@@H](C)CC[C@H](CO[C@@]2(/C=N\O)C[C@@H](C(F)F)CS2)C1

{"conformer": "1", "shape": "C1-C2-C4-C5 57°; C9-C10-C11-O12 -62°; C10-C11-O12-C13 167°; C11-O12-C13-C14 50°; O12-C13-C14-N15 57°", "delta_e_kcal_per_mol": 0.00}
{"conformer": "2", "shape": "C1-C2-C4-C5 -167°; C9-C10-C11-O12 168°; C10-C11-O12-C13 166°; C11-O12-C13-C14 50°; O12-C13-C14-N15 56°", "delta_e_kcal_per_mol": 1.03}
{"conformer": "3", "shape": "C1-C2-C4-C5 53°; C9-C10-C11-O12 60°; C10-C11-O12-C13 176°; C11-O12-C13-C14 169°; O12-C13-C14-N15 167°", "delta_e_kcal_per_mol": 1.49}
{"conformer": "4", "shape": "C1-C2-C4-C5 -70°; C9-C10-C11-O12 64°; C10-C11-O12-C13 -178°; C11-O12-C13-C14 54°; O12-C13-C14-N15 55°", "delta_e_kcal_per_mol": 1.61}
{"conformer": "5", "shape": "C1-C2-C4-C5 67°; C9-C10-C11-O12 63°; C10-C11-O12-C13 -178°; C11-O12-C13-C14 52°; O12-C13-C14-N15 54°", "delta_e_kcal_per_mol": 1.74}

## CC(=O)Nc1cncc(C(C)(C)[C@@H](C)N(C)C2CCC2)n1

{"conformer": "1", "shape": "C1-C2-N4-C5 -177°; C2-N4-C5-C6 -1°; C8-C9-C10-C11 23°; C9-C10-C13-C14 -74°; C10-C13-N15-C16 -95°", "delta_e_kcal_per_mol": 0.00}
{"conformer": "2", "shape": "C1-C2-N4-C5 -177°; C2-N4-C5-C6 0°; C8-C9-C10-C11 -42°; C9-C10-C13-C14 -71°; C10-C13-N15-C16 -94°", "delta_e_kcal_per_mol": 1.38}
{"conformer": "3", "shape": "C1-C2-N4-C5 -177°; C2-N4-C5-C6 -1°; C8-C9-C10-C11 54°; C9-C10-C13-C14 -164°; C10-C13-N15-C16 -72°", "delta_e_kcal_per_mol": 1.83}
{"conformer": "4", "shape": "C1-C2-N4-C5 -178°; C2-N4-C5-C6 0°; C8-C9-C10-C11 5°; C9-C10-C13-C14 53°; C10-C13-N15-C16 -97°", "delta_e_kcal_per_mol": 2.37}
{"conformer": "5", "shape": "C1-C2-N4-C5 -178°; C2-N4-C5-C6 0°; C8-C9-C10-C11 0°; C9-C10-C13-C14 57°; C10-C13-N15-C16 106°", "delta_e_kcal_per_mol": 2.79}

## CN(C)[C@@H]1C(=O)OC[C@H]1OC(F)(F)F

{"conformer": "1", "shape": "C1-N2-C4-C5 46°; C8-C9-O10-C11 -88°; C9-O10-C11-F12 58°", "delta_e_kcal_per_mol": 0.00}
{"conformer": "2", "shape": "C1-N2-C4-C5 -48°; C8-C9-O10-C11 -151°; C9-O10-C11-F12 64°", "delta_e_kcal_per_mol": 0.40}
{"conformer": "3", "shape": "C1-N2-C4-C5 -49°; C8-C9-O10-C11 -99°; C9-O10-C11-F12 177°", "delta_e_kcal_per_mol": 0.60}
{"conformer": "4", "shape": "C1-N2-C4-C5 -71°; C8-C9-O10-C11 -84°; C9-O10-C11-F12 178°", "delta_e_kcal_per_mol": 0.80}
{"conformer": "5", "shape": "C1-N2-C4-C5 44°; C8-C9-O10-C11 -174°; C9-O10-C11-F12 -76°", "delta_e_kcal_per_mol": 0.84}

## CO[C@@](Cl)(C#N)Sc1nc(C#N)c(C(=O)O)cc1N

{"conformer": "1", "shape": "C1-O2-C3-Cl4 64°; O2-C3-S7-C8 -58°; C3-S7-C8-N9 79°; C10-C13-C14-O15 177°; C13-C14-O16-H23 -180°", "delta_e_kcal_per_mol": 0.00}
{"conformer": "2", "shape": "C1-O2-C3-Cl4 64°; O2-C3-S7-C8 -58°; C3-S7-C8-N9 79°; C10-C13-C14-O15 3°; C13-C14-O16-H23 180°", "delta_e_kcal_per_mol": 0.51}
{"conformer": "3", "shape": "C1-O2-C3-Cl4 -79°; O2-C3-S7-C8 -73°; C3-S7-C8-N9 12°; C10-C13-C14-O15 179°; C13-C14-O16-H23 -180°", "delta_e_kcal_per_mol": 2.57}

## CC(C)c1cc(/N=C/N2CC[C@@H]3CSCNC[C@@]3(P(C)C)C2)[nH]n1

{"conformer": "1", "shape": "C1-C2-C4-C5 137°; C5-C6-N7-C8 26°; N7-C8-N9-C10 -162°; C17-C18-P19-C20 75°", "delta_e_kcal_per_mol": 0.00}
{"conformer": "2", "shape": "C1-C2-C4-C5 -62°; C5-C6-N7-C8 -25°; N7-C8-N9-C10 9°; C17-C18-P19-C20 76°", "delta_e_kcal_per_mol": 0.87}
{"conformer": "3", "shape": "C1-C2-C4-C5 156°; C5-C6-N7-C8 21°; N7-C8-N9-C10 11°; C17-C18-P19-C20 76°", "delta_e_kcal_per_mol": 1.53}
{"conformer": "4", "shape": "C1-C2-C4-C5 165°; C5-C6-N7-C8 8°; N7-C8-N9-C10 -1°; C17-C18-P19-C20 61°", "delta_e_kcal_per_mol": 4.07}
{"conformer": "5", "shape": "C1-C2-C4-C5 57°; C5-C6-N7-C8 -26°; N7-C8-N9-C10 168°; C17-C18-P19-C20 150°", "delta_e_kcal_per_mol": 4.37}